Conformers, calculated (isolated molecules, atoms numbered as in the SMILES, hydrogens last, ±0.1 kcal/mol)

C#C[C@H]1CC[C@H](NN)[C@]2(C)[C@@H](OCC)CC[C@]12CN:

conformer	shape	energy above the lowest (kcal/mol)
1	C5-C6-N7-N8 57°; C6-N7-N8-H28 83°; C9-C11-O12-C13 -172°; C11-O12-C13-C14 178°; C16-C17-C18-N19 -176°; C2 on C3 equatorial; N7 on C6 equatorial; C10 on C9 equatorial; C11 on C9 axial; C16 on C17 equatorial; C18 on C17 axial; hydrogen bond N7-H···O12 2.27 Å	0.00
2	C5-C6-N7-N8 79°; C6-N7-N8-H28 88°; C9-C11-O12-C13 -163°; C11-O12-C13-C14 178°; C16-C17-C18-N19 27°; C2 on C3 equatorial; N7 on C6 equatorial; C10 on C9 equatorial; C11 on C9 axial; C16 on C17 equatorial; C18 on C17 axial	0.98
3	C5-C6-N7-N8 72°; C6-N7-N8-H28 -157°; C9-C11-O12-C13 -165°; C11-O12-C13-C14 -179°; C16-C17-C18-N19 -65°; C2 on C3 axial; N7 on C6 axial; C10 on C9 axial; C11 on C9 equatorial; C16 on C17 axial; C18 on C17 equatorial	1.52
4	C5-C6-N7-N8 141°; C6-N7-N8-H28 95°; C9-C11-O12-C13 -167°; C11-O12-C13-C14 81°; C16-C17-C18-N19 -180°; C2 on C3 equatorial; N7 on C6 equatorial; C10 on C9 equatorial; C11 on C9 axial; C16 on C17 equatorial; C18 on C17 axial; hydrogen bond N7-H···O12 2.14 Å	1.74
5	C5-C6-N7-N8 -48°; C6-N7-N8-H28 -78°; C9-C11-O12-C13 -178°; C11-O12-C13-C14 70°; C16-C17-C18-N19 179°; C2 on C3 equatorial; N7 on C6 equatorial; C10 on C9 equatorial; C11 on C9 axial; C16 on C17 equatorial; C18 on C17 axial; hydrogen bond N8-H···O12 2.08 Å	3.05

C#C[C@H]1CC[C@H](NN)[C@@]2(C)[C@@H](OCC)CC[C@]12CN:

conformer	shape	energy above the lowest (kcal/mol)
1	C5-C6-N7-N8 69°; C6-N7-N8-H28 -158°; C9-C11-O12-C13 -169°; C11-O12-C13-C14 -179°; C16-C17-C18-N19 -40°; C2 on C3 equatorial; N7 on C6 equatorial; C10 on C9 axial; C11 on C9 equatorial; C16 on C17 equatorial; C18 on C17 axial	0.00
2	C5-C6-N7-N8 165°; C6-N7-N8-H28 98°; C9-C11-O12-C13 -172°; C11-O12-C13-C14 81°; C16-C17-C18-N19 -43°; C2 on C3 equatorial; N7 on C6 equatorial; C10 on C9 axial; C11 on C9 equatorial; C16 on C17 equatorial; C18 on C17 axial; hydrogen bond N8-H···O12 2.24 Å	2.16
3	C5-C6-N7-N8 76°; C6-N7-N8-H28 84°; C9-C11-O12-C13 -163°; C11-O12-C13-C14 -180°; C16-C17-C18-N19 159°; C2 on C3 equatorial; N7 on C6 equatorial; C10 on C9 axial; C11 on C9 equatorial; C16 on C17 equatorial; C18 on C17 axial	2.27
4	C5-C6-N7-N8 67°; C6-N7-N8-H28 -161°; C9-C11-O12-C13 -167°; C11-O12-C13-C14 180°; C16-C17-C18-N19 -171°; C2 on C3 equatorial; N7 on C6 equatorial; C10 on C9 axial; C11 on C9 equatorial; C16 on C17 equatorial; C18 on C17 axial	3.17
5	C5-C6-N7-N8 76°; C6-N7-N8-H28 84°; C9-C11-O12-C13 -156°; C11-O12-C13-C14 85°; C16-C17-C18-N19 159°; C2 on C3 equatorial; N7 on C6 equatorial; C10 on C9 axial; C11 on C9 equatorial; C16 on C17 equatorial; C18 on C17 axial	3.26